**Bonds broken and formed, calculated (isolated molecules, 298.15 K, bond dissociation enthalpies in kJ/mol, machine-learned potential, ±2 kJ/mol)**

C=CC(C)CC(C)=O + chlorine (ClCl) -> C=CC(C)(Cl)CC(C)=O + hydrogen chloride (Cl)
Broken: C-H in C=CC(C)CC(C)=O 346, Cl-Cl in chlorine (ClCl) 242
Formed: C-Cl in C=CC(C)(Cl)CC(C)=O 285, H-Cl in hydrogen chloride (Cl) 431
ΔH = 588 - 716 = -128 kJ/mol